Conformers, computed (gas phase, atoms numbered as in the SMILES, hydrogens last, ±0.004 eV)

CS(=O)(=O)NC(N)=O

conformer: shape, ΔE (eV)
1: C1-S2-N5-C6 -71°; S2-N5-C6-N7 -13°; N5-C6-N7-H13 -23°; hydrogen bond N7-H···O3 2.04 Å, 0.000
2: C1-S2-N5-C6 -63°; S2-N5-C6-N7 -170°; N5-C6-N7-H13 172°, 0.177

C[S@](=O)NC(=O)NC(F)(F)F

1: C1-S2-N4-C5 -165°; S2-N4-C5-O6 12°; N4-C5-N7-C8 -26°; C5-N7-C8-F9 -173°, 0.000
2: C1-S2-N4-C5 -179°; S2-N4-C5-O6 150°; N4-C5-N7-C8 -176°; C5-N7-C8-F9 60°; hydrogen bond N7-H···O3 2.09 Å, 0.007
3: C1-S2-N4-C5 -83°; S2-N4-C5-O6 17°; N4-C5-N7-C8 -24°; C5-N7-C8-F9 65°, 0.008
4: C1-S2-N4-C5 -80°; S2-N4-C5-O6 13°; N4-C5-N7-C8 28°; C5-N7-C8-F9 -65°, 0.014

C[S@](=O)NC(=O)NC=O

1: C1-S2-N4-C5 -163°; S2-N4-C5-O6 14°; N4-C5-N7-C8 5°; C5-N7-C8-O9 -2°; hydrogen bond N4-H···O9 1.90 Å, 0.000
2: C1-S2-N4-C5 -80°; S2-N4-C5-O6 15°; N4-C5-N7-C8 4°; C5-N7-C8-O9 -1°; hydrogen bond N4-H···O9 1.95 Å, 0.031
3: C1-S2-N4-C5 -177°; S2-N4-C5-O6 149°; N4-C5-N7-C8 176°; C5-N7-C8-O9 176°; hydrogen bond N7-H···O3 2.16 Å, 0.164
4: C1-S2-N4-C5 -85°; S2-N4-C5-O6 20°; N4-C5-N7-C8 -176°; C5-N7-C8-O9 179°, 0.181
5: C1-S2-N4-C5 -146°; S2-N4-C5-O6 -141°; N4-C5-N7-C8 35°; C5-N7-C8-O9 -14°, 0.200